Bonds broken and formed, calculated (isolated molecules, 298.15 K, bond dissociation enthalpies in kJ/mol, from a machine-learned potential, ±3 kJ/mol)

c1nnc(CCC23CCCC2OCO3)s1 + hydrogen ([H][H]) -> C1CC2OCOC2C1 + CCc1nncs1; broken C-C in c1nnc(CCC23CCCC2OCO3)s1 380.8, H-H in hydrogen ([H][H]) 435.4; formed C-H in C1CC2OCOC2C1 410.2, C-H in CCc1nncs1 426.2; ΔH 816.2 - 836.4 = -20.2 kJ/mol